Calculated positions (bohr), molecules relaxed and distorted. Atoms in the order of the SMILES, hydrogens last

## COc1ccc(/C=C/C=C/C=C\Cl)cc1

Relaxed:
atom x y z
C1 -5.068 9.261 -3.166
O2 -5.510 6.628 -3.309
C3 -3.726 5.095 -2.287
C4 -1.508 5.932 -1.157
C5 0.183 4.168 -0.175
C6 -0.281 1.578 -0.284
C7 1.563 -0.165 0.795
C8 1.399 -2.705 0.885
C9 3.327 -4.269 2.002
C10 3.209 -6.815 2.106
C11 5.167 -8.332 3.240
C12 5.195 -10.856 3.421
Cl13 2.808 -12.764 2.286
C14 -2.536 0.782 -1.438
C15 -4.225 2.503 -2.425
H16 -4.933 9.884 -1.203
H17 -6.680 10.157 -4.058
H18 -3.346 9.786 -4.171
H19 -1.069 7.920 -1.029
H20 1.909 4.832 0.700
H21 3.230 0.715 1.609
H22 -0.229 -3.670 0.104
H23 4.959 -3.314 2.801
H24 1.588 -7.785 1.316
H25 6.785 -7.355 4.029
H26 6.716 -11.893 4.293
H27 -2.971 -1.209 -1.569
H28 -5.958 1.892 -3.316

0.0147 hartree higher:
atom x y z
C1 -5.009 9.256 -3.199
O2 -5.477 6.614 -3.314
C3 -3.723 4.983 -2.266
C4 -1.540 5.944 -1.140
C5 0.202 4.188 -0.158
C6 -0.315 1.653 -0.294
C7 1.582 -0.175 0.842
C8 1.403 -2.714 0.946
C9 3.371 -4.291 1.966
C10 3.285 -6.807 2.020
C11 5.136 -8.352 3.261
C12 5.142 -10.887 3.420
Cl13 2.797 -12.734 2.245
C14 -2.531 0.788 -1.485
C15 -4.211 2.483 -2.478
H16 -4.887 9.858 -1.151
H17 -6.662 10.216 -4.105
H18 -3.298 9.736 -4.165
H19 -1.056 7.891 -0.967
H20 1.885 4.881 0.756
H21 3.269 0.752 1.544
H22 -0.140 -3.616 0.057
H23 4.989 -3.366 2.775
H24 1.549 -7.790 1.260
H25 6.810 -7.465 4.015
H26 6.747 -11.909 4.238
H27 -3.054 -1.208 -1.540
H28 -5.964 1.868 -3.284

## C(=C/C1CC1)/CCc1ccccc1

0.0566 hartree higher:
atom x y z
C1 -3.991 1.860 0.147
C2 -3.539 -0.340 1.723
C3 -1.978 -2.548 0.966
C4 -2.687 -4.939 2.161
C5 -0.329 -3.667 2.948
C6 -3.239 2.094 -2.423
C7 -0.820 3.729 -2.662
C8 1.335 2.378 -1.611
C9 2.290 2.836 0.956
C10 4.201 1.420 1.799
C11 5.536 -0.317 0.485
C12 4.817 -0.700 -2.036
C13 2.748 0.615 -2.990
H14 -5.265 3.340 1.080
H15 -4.136 -0.263 3.550
H16 -1.432 -2.519 -0.993
H17 -2.606 -6.705 1.134
H18 -4.286 -4.877 3.489
H19 -0.300 -2.775 4.736
H20 1.323 -4.419 2.367
H21 -2.898 0.381 -3.397
H22 -4.872 3.201 -3.579
H23 -0.446 4.280 -4.638
H24 -0.995 5.599 -1.666
H25 1.297 4.152 2.079
H26 4.924 1.796 3.850
H27 7.217 -1.170 1.227
H28 5.801 -2.032 -3.304
H29 2.186 0.206 -5.027

Relaxed:
atom x y z
C1 -4.052 1.748 0.197
C2 -3.544 -0.243 1.671
C3 -2.086 -2.504 0.970
C4 -2.724 -4.992 2.215
C5 -0.343 -3.637 2.924
C6 -3.214 2.101 -2.484
C7 -0.801 3.718 -2.695
C8 1.469 2.391 -1.619
C9 2.252 2.810 0.861
C10 4.281 1.480 1.875
C11 5.557 -0.295 0.420
C12 4.797 -0.727 -2.060
C13 2.771 0.610 -3.063
H14 -5.106 3.299 1.024
H15 -4.238 -0.218 3.603
H16 -1.417 -2.604 -0.956
H17 -2.574 -6.681 1.084
H18 -4.261 -4.988 3.557
H19 -0.271 -2.714 4.742
H20 1.435 -4.380 2.263
H21 -2.874 0.281 -3.393
H22 -4.719 3.030 -3.548
H23 -0.463 4.154 -4.682
H24 -1.095 5.508 -1.715
H25 1.256 4.178 2.007
H26 4.863 1.829 3.803
H27 7.133 -1.330 1.208
H28 5.786 -2.093 -3.212
H29 2.191 0.270 -4.998

## O=C(OCS)OCC1CC1

Relaxed:
atom x y z
O1 -0.550 0.840 2.715
C2 1.159 1.785 1.541
O3 3.447 2.319 2.473
C4 3.788 1.565 5.041
S5 4.316 -1.766 5.448
O6 1.119 2.511 -0.857
C7 -1.184 1.971 -2.219
C8 -1.034 -0.520 -3.532
C9 -1.718 -2.887 -2.119
C10 -3.474 -1.864 -4.100
H11 5.496 2.518 5.652
H12 2.180 2.164 6.161
H13 1.883 -2.421 5.258
H14 -1.349 3.520 -3.559
H15 -2.767 2.020 -0.907
H16 0.447 -0.671 -4.931
H17 -0.669 -4.578 -2.557
H18 -2.260 -2.672 -0.166
H19 -3.618 -2.856 -5.875
H20 -5.203 -0.983 -3.465

0.0112 hartree higher:
atom x y z
O1 -0.539 0.831 2.705
C2 1.171 1.760 1.584
O3 3.439 2.330 2.404
C4 3.845 1.564 5.123
S5 4.392 -1.731 5.504
O6 1.177 2.510 -0.914
C7 -1.194 1.990 -2.222
C8 -1.113 -0.527 -3.570
C9 -1.684 -2.854 -2.110
C10 -3.464 -1.919 -4.044
H11 5.501 2.526 5.638
H12 2.234 2.198 6.158
H13 1.882 -2.424 5.287
H14 -1.351 3.569 -3.551
H15 -2.718 2.027 -0.875
H16 0.459 -0.639 -4.893
H17 -0.654 -4.556 -2.530
H18 -2.250 -2.747 -0.121
H19 -3.655 -2.910 -5.861
H20 -5.253 -1.034 -3.508

## COCCC(=O)NO

Relaxed:
atom x y z
C1 2.133 3.579 -2.245
O2 1.149 2.076 -0.268
C3 -1.430 1.487 -0.665
C4 -2.342 -0.154 1.502
C5 -1.167 -2.754 1.487
O6 -2.355 -4.716 1.179
N7 1.358 -2.815 1.905
O8 2.498 -5.157 1.489
H9 4.098 3.964 -1.801
H10 2.019 2.588 -4.054
H11 1.102 5.362 -2.391
H12 -1.660 0.503 -2.473
H13 -2.537 3.232 -0.739
H14 -1.923 0.795 3.282
H15 -4.374 -0.422 1.358
H16 2.415 -1.357 1.273
H17 1.019 -6.209 1.159

0.3161 hartree higher:
atom x y z
C1 2.133 3.388 -2.147
O2 0.969 1.890 -0.314
C3 -1.893 1.671 -0.828
C4 -2.139 -0.180 1.525
C5 -1.304 -2.798 1.678
O6 -2.111 -4.510 1.354
N7 1.294 -2.706 1.884
O8 2.285 -5.153 1.595
H9 4.029 4.058 -2.185
H10 1.771 2.748 -4.235
H11 1.215 5.366 -2.599
H12 -1.703 0.496 -2.233
H13 -2.377 3.095 -0.485
H14 -2.071 0.654 3.322
H15 -4.591 -0.447 1.389
H16 2.230 -1.273 1.287
H17 1.151 -6.069 0.825

## C(=C/c1ccco1)/Cc1ccccc1

0.0740 hartree higher:
atom x y z
C1 -1.669 -1.714 -2.577
C2 -0.666 -0.008 -4.266
C3 2.047 1.140 -4.025
C4 3.246 2.543 -5.794
C5 5.727 3.046 -4.878
C6 5.733 1.838 -2.612
O7 3.418 0.691 -2.242
C8 -0.556 -2.821 -0.359
C9 -1.555 -1.696 2.053
C10 -1.069 0.781 2.716
C11 -2.067 1.844 4.973
C12 -3.477 0.520 6.440
C13 -4.178 -2.091 5.847
C14 -3.021 -3.066 3.768
H15 -3.539 -2.044 -3.045
H16 -1.576 0.754 -5.820
H17 2.559 3.359 -7.499
H18 7.022 4.126 -5.581
H19 7.066 1.638 -1.098
H20 -1.012 -4.897 -0.385
H21 1.578 -2.726 -0.433
H22 0.071 1.889 1.337
H23 -1.622 3.706 5.258
H24 -4.209 1.277 8.196
H25 -5.286 -3.211 7.149
H26 -3.441 -5.139 3.247

Relaxed:
atom x y z
C1 -1.625 -1.614 -2.660
C2 -0.495 0.013 -4.244
C3 2.032 1.050 -4.170
C4 3.241 2.577 -5.862
C5 5.690 3.078 -4.844
C6 5.790 1.832 -2.609
O7 3.586 0.588 -2.162
C8 -0.546 -2.844 -0.344
C9 -1.597 -1.698 2.053
C10 -1.081 0.819 2.656
C11 -2.025 1.886 4.861
C12 -3.512 0.456 6.493
C13 -4.047 -2.045 5.903
C14 -3.091 -3.110 3.695
H15 -3.577 -2.077 -3.068
H16 -1.584 0.705 -5.832
H17 2.466 3.246 -7.617
H18 7.168 4.210 -5.658
H19 7.216 1.644 -1.178
H20 -1.029 -4.850 -0.380
H21 1.504 -2.695 -0.338
H22 0.070 1.938 1.388
H23 -1.599 3.834 5.308
H24 -4.246 1.288 8.208
H25 -5.203 -3.170 7.156
H26 -3.502 -5.062 3.247

## O=CC/C=C\C(F)F

0.0097 hartree higher:
atom x y z
O1 0.380 -3.162 -2.193
C2 0.731 -1.163 -3.224
C3 1.349 1.286 -1.896
C4 1.801 1.068 0.892
C5 0.200 0.162 2.612
C6 -2.410 -0.962 2.076
F7 -3.864 -0.416 4.197
F8 -3.524 0.479 0.177
H9 0.597 -1.004 -5.300
H10 -0.212 2.569 -2.317
H11 3.001 2.082 -2.842
H12 3.638 1.666 1.562
H13 0.776 0.041 4.569
H14 -2.468 -2.803 1.648

Relaxed:
atom x y z
O1 0.380 -3.162 -2.193
C2 0.731 -1.163 -3.224
C3 1.349 1.286 -1.896
C4 1.801 1.068 0.892
C5 0.200 0.162 2.612
C6 -2.405 -0.801 2.112
F7 -3.864 -0.416 4.197
F8 -3.524 0.479 0.177
H9 0.597 -1.004 -5.300
H10 -0.212 2.569 -2.317
H11 3.001 2.082 -2.842
H12 3.638 1.666 1.562
H13 0.776 0.041 4.569
H14 -2.468 -2.803 1.648